Conformers, computed (isolated molecules, atoms numbered as in the SMILES, hydrogens last, ±0.1 kcal/mol):

CC(=O)[C@H](c1ccccc1)[C@H](C[C@@H]1CCCO1)NN

conformer	shape	ΔE (kcal/mol)
1	C1-C2-C4-C5 -112°; C2-C4-C5-C6 -38°; C2-C4-C11-C12 56°; C4-C11-C12-C13 172°; C11-C12-C13-C14 -175°; hydrogen bond N18-H···O17 2.25 Å	0.00
2	C1-C2-C4-C5 3°; C2-C4-C5-C6 -71°; C2-C4-C11-C12 -166°; C4-C11-C12-C13 157°; C11-C12-C13-C14 179°; hydrogen bond N18-H···O17 2.07 Å	1.16
3	C1-C2-C4-C5 -76°; C2-C4-C5-C6 -47°; C2-C4-C11-C12 -65°; C4-C11-C12-C13 162°; C11-C12-C13-C14 -179°; hydrogen bond N18-H···O17 2.09 Å	1.21
4	C1-C2-C4-C5 -8°; C2-C4-C5-C6 -63°; C2-C4-C11-C12 -162°; C4-C11-C12-C13 79°; C11-C12-C13-C14 54°	2.32
5	C1-C2-C4-C5 62°; C2-C4-C5-C6 -89°; C2-C4-C11-C12 -56°; C4-C11-C12-C13 82°; C11-C12-C13-C14 167°	2.48

CC(=O)[C@H](c1ccccc1)[C@@H](C[C@H]1CCCO1)NN

conformer	shape	ΔE (kcal/mol)
1	C1-C2-C4-C5 -77°; C2-C4-C5-C6 -58°; C2-C4-C11-C12 -171°; C4-C11-C12-C13 -171°; C11-C12-C13-C14 65°; hydrogen bond N18-H···O3 2.28 Å	0.00
2	C1-C2-C4-C5 -99°; C2-C4-C5-C6 -59°; C2-C4-C11-C12 167°; C4-C11-C12-C13 80°; C11-C12-C13-C14 -169°	0.17
3	C1-C2-C4-C5 -94°; C2-C4-C5-C6 -60°; C2-C4-C11-C12 -177°; C4-C11-C12-C13 -163°; C11-C12-C13-C14 -178°	0.21
4	C1-C2-C4-C5 -79°; C2-C4-C5-C6 -52°; C2-C4-C11-C12 -47°; C4-C11-C12-C13 -47°; C11-C12-C13-C14 -167°; hydrogen bond N19-H···O3 1.99 Å	1.62

CC(=O)[C@H](c1ccccc1)[C@@H](C[C@@H]1CCCO1)NN

conformer	shape	ΔE (kcal/mol)
1	C1-C2-C4-C5 -96°; C2-C4-C5-C6 126°; C2-C4-C11-C12 163°; C4-C11-C12-C13 -153°; C11-C12-C13-C14 66°; hydrogen bond N18-H···O17 2.15 Å	0.00
2	C1-C2-C4-C5 -76°; C2-C4-C5-C6 -60°; C2-C4-C11-C12 -173°; C4-C11-C12-C13 -158°; C11-C12-C13-C14 176°	0.31
3	C1-C2-C4-C5 -71°; C2-C4-C5-C6 -33°; C2-C4-C11-C12 80°; C4-C11-C12-C13 -153°; C11-C12-C13-C14 71°; hydrogen bond N18-H···O17 2.15 Å	0.91
4	C1-C2-C4-C5 -77°; C2-C4-C5-C6 -44°; C2-C4-C11-C12 -59°; C4-C11-C12-C13 -57°; C11-C12-C13-C14 -168°; hydrogen bond N18-H···O3 2.22 Å	1.25
5	C1-C2-C4-C5 -89°; C2-C4-C5-C6 -59°; C2-C4-C11-C12 -175°; C4-C11-C12-C13 -178°; C11-C12-C13-C14 47°; hydrogen bond N18-H···O17 2.05 Å; hydrogen bond N19-H···O3 2.13 Å	2.47

CC(=O)[C@H](c1ccccc1C(F)F)C1CCCC1

conformer	shape	ΔE (kcal/mol)
1	C1-C2-C4-C5 -84°; C2-C4-C5-C6 -61°; C9-C10-C11-F12 -121°; C2-C4-C14-C15 -65°	0.00
2	C1-C2-C4-C5 -82°; C2-C4-C5-C6 -63°; C9-C10-C11-F12 10°; C2-C4-C14-C15 178°	1.06
3	C1-C2-C4-C5 -74°; C2-C4-C5-C6 112°; C9-C10-C11-F12 -33°; C2-C4-C14-C15 -66°	1.50
4	C1-C2-C4-C5 -64°; C2-C4-C5-C6 -49°; C9-C10-C11-F12 -11°; C2-C4-C14-C15 -166°	1.95
5	C1-C2-C4-C5 -82°; C2-C4-C5-C6 -51°; C9-C10-C11-F12 -124°; C2-C4-C14-C15 65°	2.48

CC(=O)[C@H](c1ccncc1)c1nnc2ncncc2n1

conformer	shape	ΔE (kcal/mol)
1	C1-C2-C4-C5 -76°; C2-C4-C5-C6 -51°; C2-C4-C11-N12 -86°	0.00
2	C1-C2-C4-C5 20°; C2-C4-C5-C6 -85°; C2-C4-C11-N12 47°	1.27
3	C1-C2-C4-C5 178°; C2-C4-C5-C6 -58°; C2-C4-C11-N12 -135°	1.34
4	C1-C2-C4-C5 28°; C2-C4-C5-C6 -88°; C2-C4-C11-N12 -144°	1.73

CC(=O)[C@H](c1cnc2ccccc2n1)c1[nH]cnc1O

conformer	shape	ΔE (kcal/mol)
1	C1-C2-C4-C5 -80°; C2-C4-C5-C6 170°; C2-C4-C15-N16 38°; N18-C19-O20-H32 -3°; hydrogen bond N16-H···O3 2.15 Å	0.00
2	C1-C2-C4-C5 -84°; C2-C4-C5-C6 -91°; C2-C4-C15-N16 27°; N18-C19-O20-H32 -1°; hydrogen bond N16-H···O3 2.10 Å	0.18
3	C1-C2-C4-C5 -172°; C2-C4-C5-C6 91°; C2-C4-C15-N16 80°; N18-C19-O20-H32 5°; hydrogen bond N16-H···N14 2.20 Å	0.40
4	C1-C2-C4-C5 94°; C2-C4-C5-C6 86°; C2-C4-C15-N16 89°; N18-C19-O20-H32 2°; hydrogen bond N16-H···N14 2.15 Å	0.61